# Calculated bond lengths and angles (gas phase, atoms numbered as in the SMILES, hydrogens last)

## N[C@H]1C[C@@H](S(N)(=O)=O)S[C@H](NS(=O)(=O)C2(N)CCC2)N1C=O

bond: length (Å)
- N1-C2: 1.456
- C2-C3: 1.522
- C3-C4: 1.523
- C4-S5: 1.816
- S5-N6: 1.621
- S5=O7: 1.423
- S5=O8: 1.432
- C4-S9: 1.801
- S9-C10: 1.831
- C10-N11: 1.428
- N11-S12: 1.644
- S12=O13: 1.430
- S12=O14: 1.430
- S12-C15: 1.802
- C15-N16: 1.432
- C15-C17: 1.544
- C17-C18: 1.546
- C18-C19: 1.546
- C10-N20: 1.458
- N20-C21: 1.380
- C21=O22: 1.214
- N20-C2: 1.470
- C19-C15: 1.546

angle: value (degrees)
- N1-C2-C3: 112.5
- N1-C2-N20: 114.9
- C3-C2-N20: 111.2
- C2-C3-C4: 116.9
- C3-C4-S5: 116.4
- C3-C4-S9: 110.4
- S5-C4-S9: 110.2
- C4-S5-N6: 107.0
- C4-S5-O7: 106.5
- C4-S5-O8: 107.5
- N6-S5-O7: 107.7
- N6-S5-O8: 106.2
- O7-S5-O8: 121.2
- C4-S9-C10: 100.2

## C1CCC(/N=N/c2nnn[nH]2)CC1

bond: length (Å)
- C1-C2: 1.525
- C2-C3: 1.525
- C3-C4: 1.526
- C4-N5: 1.460
- N5=N6: 1.248
- N6-C7: 1.406
- C7:N8: 1.310
- N8:N9: 1.358
- N9:N10: 1.294
- N10:N11: 1.338
- C4-C12: 1.525
- C12-C13: 1.525
- C13-C1: 1.525
- N11:C7: 1.341

angle: value (degrees)
- C2-C1-C13: 110.9
- C1-C2-C3: 111.2
- C2-C3-C4: 110.5
- C3-C4-N5: 108.1
- C3-C4-C12: 111.0
- N5-C4-C12: 108.5
- C4-N5-N6: 112.8
- N5-N6-C7: 111.5
- N6-C7-N8: 124.5
- N6-C7-N11: 126.6
- N8-C7-N11: 108.9
- C7-N8-N9: 105.4
- N8-N9-N10: 111.1
- N9-N10-N11: 106.2

## CCO[C@H](C)Oc1cnc(N(C)C)c(C(F)F)c1

bond: length (Å)
- C1-C2: 1.509
- C2-O3: 1.426
- O3-C4: 1.396
- C4-C5: 1.510
- C4-O6: 1.419
- O6-C7: 1.364
- C7:C8: 1.392
- C8:N9: 1.329
- N9:C10: 1.334
- C10-N11: 1.410
- N11-C12: 1.462
- N11-C13: 1.456
- C10:C14: 1.401
- C14-C15: 1.495
- C15-F16: 1.360
- C15-F17: 1.369
- C14:C18: 1.390
- C18:C7: 1.389

angle: value (degrees)
- C1-C2-O3: 107.2
- C2-O3-C4: 115.7
- O3-C4-C5: 114.4
- O3-C4-O6: 111.9
- C5-C4-O6: 106.0
- C4-O6-C7: 117.6
- O6-C7-C8: 116.0
- O6-C7-C18: 125.8
- C8-C7-C18: 118.2
- C7-C8-N9: 123.6
- C8-N9-C10: 118.8
- N9-C10-N11: 118.3
- N9-C10-C14: 121.5
- N11-C10-C14: 120.2

## N[C@H]1CCC[C@H](C(=O)NC2CCCC2)[C@H](/C=N/c2cc[nH]n2)C1

bond: length (Å)
- N1-C2: 1.467
- C2-C3: 1.529
- C3-C4: 1.529
- C4-C5: 1.532
- C5-C6: 1.532
- C6-C7: 1.533
- C7=O8: 1.227
- C7-N9: 1.347
- N9-C10: 1.453
- C10-C11: 1.553
- C11-C12: 1.531
- C12-C13: 1.529
- C13-C14: 1.526
- C6-C15: 1.541
- C15-C16: 1.497
- C16=N17: 1.275
- N17-C18: 1.403
- C18:C19: 1.410
- C19:C20: 1.375
- C20:N21: 1.351
- N21:N22: 1.343
- C15-C23: 1.539
- C23-C2: 1.527
- C14-C10: 1.540
- N22:C18: 1.331

angle: value (degrees)
- N1-C2-C3: 107.6
- N1-C2-C23: 108.2
- C3-C2-C23: 114.3
- C2-C3-C4: 115.9
- C3-C4-C5: 114.3
- C4-C5-C6: 117.5
- C5-C6-C7: 110.1
- C5-C6-C15: 111.4
- C7-C6-C15: 113.0
- C6-C7-O8: 122.4
- C6-C7-N9: 115.0
- O8-C7-N9: 122.6
- C7-N9-C10: 123.3
- N9-C10-C11: 114.7

## N[C@H]1CCC[C@H](C(=O)NC2CCCC2)[C@@H](/C=N/c2cc[nH]n2)C1

bond: length (Å)
- N1-C2: 1.462
- C2-C3: 1.522
- C3-C4: 1.525
- C4-C5: 1.530
- C5-C6: 1.536
- C6-C7: 1.525
- C7=O8: 1.223
- C7-N9: 1.356
- N9-C10: 1.446
- C10-C11: 1.529
- C11-C12: 1.526
- C12-C13: 1.545
- C13-C14: 1.544
- C6-C15: 1.534
- C15-C16: 1.502
- C16=N17: 1.275
- N17-C18: 1.401
- C18:C19: 1.411
- C19:C20: 1.375
- C20:N21: 1.351
- N21:N22: 1.343
- C15-C23: 1.541
- C23-C2: 1.533
- C14-C10: 1.530
- N22:C18: 1.332

angle: value (degrees)
- N1-C2-C3: 107.4
- N1-C2-C23: 113.0
- C3-C2-C23: 114.3
- C2-C3-C4: 116.4
- C3-C4-C5: 113.5
- C4-C5-C6: 116.6
- C5-C6-C7: 109.6
- C5-C6-C15: 114.5
- C7-C6-C15: 108.5
- C6-C7-O8: 121.9
- C6-C7-N9: 115.0
- O8-C7-N9: 123.1
- C7-N9-C10: 121.0
- N9-C10-C11: 115.2